Bond lengths and angles (computed, isolated molecules, atoms numbered as in the SMILES, hydrogens last):

Cc1ccc2cc(Cc3ccccc3)oc2c1:

bond: length (Å)
C1-C2: 1.504
C2:C3: 1.407
C3:C4: 1.385
C4:C5: 1.397
C5:C6: 1.442
C6:C7: 1.353
C7-C8: 1.489
C8-C9: 1.504
C9:C10: 1.394
C10:C11: 1.390
C11:C12: 1.391
C12:C13: 1.390
C13:C14: 1.391
C7:O15: 1.375
O15:C16: 1.365
C16:C17: 1.385
C17:C2: 1.391
C16:C5: 1.394
C14:C9: 1.393
C1-H18: 1.088
C1-H19: 1.090
C1-H20: 1.090
C3-H21: 1.082
C4-H22: 1.081
C6-H23: 1.076
C8-H24: 1.092
C8-H25: 1.092
C10-H26: 1.083
C11-H27: 1.081
C12-H28: 1.081
C13-H29: 1.081
C14-H30: 1.083
C17-H31: 1.081

angle: value (degrees)
C1-C2-C3: 119.7
C1-C2-C17: 120.6
C3-C2-C17: 119.7
C2-C3-C4: 122.2
C3-C4-C5: 118.4
C4-C5-C6: 136.0
C4-C5-C16: 118.5
C6-C5-C16: 105.5
C5-C6-C7: 106.1
C6-C7-C8: 132.9
C6-C7-O15: 111.8
C8-C7-O15: 115.3
C7-C8-C9: 111.8
C8-C9-C10: 120.4

Cc1ccc2cc(O)oc2c1:

bond: length (Å)
C1-C2: 1.504
C2:C3: 1.403
C3:C4: 1.389
C4:C5: 1.394
C5:C6: 1.444
C6:C7: 1.349
C7-O8: 1.336
C7:O9: 1.362
O9:C10: 1.377
C10:C11: 1.379
C11:C2: 1.395
C10:C5: 1.396
C1-H12: 1.089
C1-H13: 1.089
C1-H14: 1.091
C3-H15: 1.082
C4-H16: 1.081
C6-H17: 1.074
O8-H18: 0.961
C11-H19: 1.081

angle: value (degrees)
C1-C2-C3: 120.3
C1-C2-C11: 120.2
C3-C2-C11: 119.4
C2-C3-C4: 122.4
C3-C4-C5: 118.5
C4-C5-C6: 135.9
C4-C5-C10: 117.9
C6-C5-C10: 106.1
C5-C6-C7: 104.8
C6-C7-O8: 130.8
C6-C7-O9: 113.7
O8-C7-O9: 115.5
C7-O9-C10: 105.3
O9-C10-C11: 125.5

Cc1ccc2cc(S(C)(=O)=O)oc2c1:

bond: length (Å)
C1-C2: 1.503
C2:C3: 1.411
C3:C4: 1.382
C4:C5: 1.400
C5:C6: 1.438
C6:C7: 1.353
C7-S8: 1.749
S8-C9: 1.763
S8=O10: 1.430
S8=O11: 1.428
C7:O12: 1.368
O12:C13: 1.366
C13:C14: 1.387
C14:C2: 1.388
C13:C5: 1.395
C1-H15: 1.089
C1-H16: 1.090
C1-H17: 1.088
C3-H18: 1.082
C4-H19: 1.080
C6-H20: 1.075
C9-H21: 1.088
C9-H22: 1.087
C9-H23: 1.086
C14-H24: 1.080

angle: value (degrees)
C1-C2-C3: 119.5
C1-C2-C14: 120.6
C3-C2-C14: 119.9
C2-C3-C4: 122.3
C3-C4-C5: 118.2
C4-C5-C6: 135.6
C4-C5-C13: 118.6
C6-C5-C13: 105.7
C5-C6-C7: 105.2
C6-C7-S8: 129.3
C6-C7-O12: 113.2
S8-C7-O12: 117.5
C7-S8-C9: 102.9
C7-S8-O10: 105.6

Cc1ccc2ccoc2c1:

bond: length (Å)
C1-C2: 1.504
C2:C3: 1.407
C3:C4: 1.385
C4:C5: 1.397
C5:C6: 1.441
C6:C7: 1.350
C7:O8: 1.370
O8:C9: 1.363
C9:C10: 1.385
C10:C2: 1.390
C9:C5: 1.396
C1-H11: 1.088
C1-H12: 1.088
C1-H13: 1.091
C3-H14: 1.082
C4-H15: 1.081
C6-H16: 1.076
C7-H17: 1.075
C10-H18: 1.081

angle: value (degrees)
C1-C2-C3: 120.0
C1-C2-C10: 120.3
C3-C2-C10: 119.7
C2-C3-C4: 122.3
C3-C4-C5: 118.4
C4-C5-C6: 136.1
C4-C5-C9: 118.5
C6-C5-C9: 105.4
C5-C6-C7: 105.8
C6-C7-O8: 112.4
C7-O8-C9: 105.8
O8-C9-C10: 125.5
O8-C9-C5: 110.6
C10-C9-C5: 123.9